Calculated geometry (gas phase, Å, at the energy minimum):

11
C3H2N2O3S
C -0.1130 1.2532 -0.3965
H 0.2047 3.0334 -1.7572
O 0.6595 0.6479 -1.3223
N 0.1110 -2.1004 0.7966
S -0.4690 2.9393 -0.6051
C -0.4734 0.3686 0.5705
O -0.5469 -2.1298 1.8282
C 0.1588 -0.8104 0.1274
H -1.0769 0.5133 1.4451
O 0.7120 -3.0296 0.2952
N 0.8332 -0.6856 -0.9819

Structure: O=[N+]([O-])c1cc(S)on1